Calculated positions (nm), molecules relaxed and distorted. Atoms in the order of the SMILES, hydrogens last

## O=C[C@@H](/C=C\[N+](=O)[O-])CCl

Relaxed:
16
positions
O -0.1794 -0.0435 -0.2207
C -0.1786 -0.0685 -0.1029
C -0.0628 -0.0385 -0.0099
C 0.0407 0.0444 -0.0791
C 0.1714 0.0527 -0.0552
N 0.2413 -0.0233 0.0470
O 0.1764 -0.0847 0.1311
O 0.3633 -0.0202 0.0418
C -0.1148 0.0257 0.1182
Cl -0.1916 0.1833 0.0838
H -0.2648 -0.1176 -0.0544
H -0.0208 -0.1349 0.0205
H 0.0047 0.1053 -0.1609
H 0.2395 0.1140 -0.1118
H -0.1905 -0.0371 0.1645
H -0.0338 0.0429 0.1881

446.5 kJ/mol higher:
16
positions
O -0.1755 -0.0465 -0.2261
C -0.1855 -0.0646 -0.0892
C -0.0616 -0.0188 -0.0183
C 0.0467 0.0367 -0.0765
C 0.1713 0.0498 -0.0483
N 0.2555 -0.0276 0.0543
O 0.1808 -0.0798 0.1397
O 0.3616 -0.0211 0.0434
C -0.1149 0.0230 0.1277
Cl -0.1849 0.1955 0.0767
H -0.2643 -0.1197 -0.0584
H -0.0182 -0.1318 0.0234
H -0.0020 0.0917 -0.1545
H 0.2370 0.1036 -0.1213
H -0.1926 -0.0315 0.1650
H -0.0418 0.0458 0.1888

## O=C(Cc1ccc([N+](=O)[O-])cc1)O/N=C\B(O)O

15.1 kJ/mol higher:
27
positions
O 0.2117 -0.1305 -0.2083
C 0.0982 -0.1151 -0.1739
C 0.0263 -0.2010 -0.0730
C 0.0286 -0.1350 0.0629
C -0.0898 -0.0981 0.1265
C -0.0871 -0.0384 0.2518
C 0.0359 -0.0159 0.3116
N 0.0396 0.0472 0.4442
O 0.1491 0.0641 0.4957
O -0.0670 0.0789 0.4948
C 0.1555 -0.0509 0.2508
C 0.1508 -0.1108 0.1258
O 0.0311 -0.0080 -0.2276
N -0.1035 0.0058 -0.1836
C -0.1561 0.1110 -0.2337
B -0.0943 0.2199 -0.3312
O 0.0319 0.2181 -0.3792
O -0.1800 0.3194 -0.3649
H -0.0759 -0.2198 -0.1040
H 0.0818 -0.2945 -0.0699
H -0.1843 -0.1155 0.0773
H -0.1774 -0.0093 0.3029
H 0.2488 -0.0314 0.3011
H 0.2355 -0.1363 0.0802
H -0.2590 0.1226 -0.2012
H 0.0817 0.1422 -0.3476
H -0.1396 0.3836 -0.4237

Relaxed:
27
positions
O 0.2117 -0.1305 -0.2083
C 0.0982 -0.1151 -0.1739
C 0.0263 -0.2010 -0.0730
C 0.0286 -0.1350 0.0629
C -0.0898 -0.0981 0.1265
C -0.0871 -0.0384 0.2518
C 0.0359 -0.0159 0.3116
N 0.0396 0.0472 0.4442
O 0.1491 0.0641 0.4957
O -0.0670 0.0789 0.4948
C 0.1555 -0.0509 0.2508
C 0.1508 -0.1108 0.1258
O 0.0311 -0.0080 -0.2276
N -0.1035 0.0058 -0.1836
C -0.1561 0.1110 -0.2337
B -0.0943 0.2199 -0.3312
O 0.0319 0.2181 -0.3792
O -0.1800 0.3194 -0.3649
H -0.0759 -0.2198 -0.1040
H 0.0818 -0.2945 -0.0699
H -0.1843 -0.1155 0.0773
H -0.1774 -0.0093 0.3029
H 0.2488 -0.0314 0.3011
H 0.2429 -0.1386 0.0762
H -0.2590 0.1226 -0.2012
H 0.0817 0.1422 -0.3476
H -0.1396 0.3836 -0.4237

## CP(C)CC(=O)/C=C(\O)C(N)=O

Relaxed:
24
positions
C -0.0197 -0.2461 -0.0035
P -0.1728 -0.2081 0.0905
C -0.2796 -0.1507 -0.0468
C -0.1295 -0.0452 0.1713
C -0.0712 0.0554 0.0781
O -0.1453 0.1284 0.0102
C 0.0732 0.0630 0.0648
C 0.1285 0.1504 -0.0224
O 0.0583 0.2329 -0.0997
C 0.2780 0.1597 -0.0379
N 0.3176 0.2511 -0.1289
O 0.3530 0.0893 0.0269
H -0.0371 -0.3384 -0.0588
H 0.0631 -0.2637 0.0652
H 0.0087 -0.1679 -0.0739
H -0.2335 -0.0723 -0.1068
H -0.3016 -0.2366 -0.1103
H -0.3738 -0.1134 -0.0068
H -0.2230 -0.0067 0.2121
H -0.0611 -0.0675 0.2531
H 0.1389 0.0006 0.1232
H -0.0370 0.2147 -0.0773
H 0.2500 0.3066 -0.1777
H 0.4159 0.2644 -0.1441

25.5 kJ/mol higher:
24
positions
C -0.0209 -0.2459 -0.0033
P -0.1723 -0.2096 0.0908
C -0.2791 -0.1511 -0.0486
C -0.1289 -0.0477 0.1704
C -0.0710 0.0563 0.0804
O -0.1458 0.1253 0.0115
C 0.0699 0.0613 0.0603
C 0.1282 0.1498 -0.0243
O 0.0554 0.2344 -0.1002
C 0.2767 0.1620 -0.0365
N 0.3164 0.2520 -0.1298
O 0.3520 0.0892 0.0257
H -0.0409 -0.3398 -0.0577
H 0.0628 -0.2630 0.0669
H 0.0088 -0.1699 -0.0712
H -0.2337 -0.0737 -0.1079
H -0.3010 -0.2395 -0.1119
H -0.3731 -0.1157 -0.0067
H -0.2245 -0.0068 0.2120
H -0.0639 -0.0697 0.2528
H 0.1340 0.0002 0.1249
H -0.0335 0.2190 -0.0777
H 0.2514 0.3095 -0.1772
H 0.4129 0.2621 -0.1455